## Bond lengths and angles, computed (gas phase, atoms numbered as in the SMILES, hydrogens last)

### C[C@@H](CCC=O)C1CC1

bond: length (Å)
C1-C2: 1.525
C2-C3: 1.530
C3-C4: 1.520
C4-C5: 1.501
C5=O6: 1.208
C2-C7: 1.509
C7-C8: 1.504
C8-C9: 1.504
C9-C7: 1.501

angle: value (degrees)
C1-C2-C3: 109.3
C1-C2-C7: 110.5
C3-C2-C7: 112.0
C2-C3-C4: 115.1
C3-C4-C5: 114.6
C4-C5-O6: 124.8
C2-C7-C8: 120.6
C2-C7-C9: 119.2
C8-C7-C9: 60.1
C7-C8-C9: 59.8
C8-C9-C7: 60.1

### C[C@@H](CCCN)C(F)(F)F

bond: length (Å)
C1-C2: 1.524
C2-C3: 1.528
C3-C4: 1.527
C4-C5: 1.522
C5-N6: 1.461
C2-C7: 1.510
C7-F8: 1.342
C7-F9: 1.343
C7-F10: 1.339

angle: value (degrees)
C1-C2-C3: 113.1
C1-C2-C7: 109.8
C3-C2-C7: 109.8
C2-C3-C4: 113.7
C3-C4-C5: 114.3
C4-C5-N6: 110.6
C2-C7-F8: 111.8
C2-C7-F9: 112.2
C2-C7-F10: 112.2
F8-C7-F9: 106.7
F8-C7-F10: 106.7
F9-C7-F10: 106.9

### C[C@@H](CCCN)C(N)=O

bond: length (Å)
C1-C2: 1.524
C2-C3: 1.527
C3-C4: 1.532
C4-C5: 1.521
C5-N6: 1.470
C2-C7: 1.528
C7-N8: 1.360
C7=O9: 1.219

angle: value (degrees)
C1-C2-C3: 112.3
C1-C2-C7: 110.1
C3-C2-C7: 114.5
C2-C3-C4: 114.6
C3-C4-C5: 111.5
C4-C5-N6: 109.4
C2-C7-N8: 117.0
C2-C7-O9: 121.2
N8-C7-O9: 121.7

### C[C@@H](CCCN)C1CC1

bond: length (Å)
C1-C2: 1.525
C2-C3: 1.528
C3-C4: 1.522
C4-C5: 1.524
C5-N6: 1.460
C2-C7: 1.509
C7-C8: 1.502
C8-C9: 1.505
C9-C7: 1.501

angle: value (degrees)
C1-C2-C3: 110.2
C1-C2-C7: 110.3
C3-C2-C7: 112.1
C2-C3-C4: 115.0
C3-C4-C5: 112.1
C4-C5-N6: 115.8
C2-C7-C8: 119.3
C2-C7-C9: 120.7
C8-C7-C9: 60.1
C7-C8-C9: 59.9
C8-C9-C7: 59.9